Geometry (calculated, gas phase, Å, at the energy minimum):

**CP(C)CSCc1ccncc1, C9H14NPS**

Rotational constants (GHz): 1.257, 0.425, 0.353

26
CP(C)CSCc1ccncc1
C 1.8635 1.0709 0.2327
C -2.5685 1.2477 -1.3106
H -0.2392 -0.5208 -1.0090
N 3.7201 0.6708 -1.2428
H 1.1380 1.7731 0.6217
C 2.8276 -1.1007 0.1172
S -0.3365 -1.8886 0.9632
P -1.9566 0.6143 0.3016
H 4.4740 -1.2423 -1.2511
C -3.4649 -0.2390 0.8988
H -1.7022 -1.5080 -0.9071
H -3.9146 -0.8562 0.1187
C 1.8726 -0.2492 0.6688
H 2.8055 2.5009 -1.0672
H 1.3652 -1.3169 2.4573
H -3.0731 0.4702 -1.8865
H 0.3545 0.0989 2.1366
C 0.8752 -0.7380 1.6748
H -1.7316 1.6340 -1.8916
C -1.0358 -0.8534 -0.3402
H -4.1931 0.4986 1.2339
H -3.2646 2.0678 -1.1388
H 2.8690 -2.1421 0.4066
C 2.7986 1.4768 -0.7155
H -3.2030 -0.8707 1.7465
C 3.7198 -0.5982 -0.8179

**CS(=O)(=O)CSCC#N, C4H7NO2S2**

Rotational constants (GHz): 2.098, 0.797, 0.697

16
CS(=O)(=O)CSCC#N
S 1.0528 0.3980 1.2433
H 0.8463 -1.4961 -0.2476
H -2.6180 -0.5289 1.3841
C 1.9223 1.1122 -0.1802
S -1.2329 -0.4834 -0.5204
N 3.4886 -0.6701 -1.2759
C 2.8193 0.1418 -0.7961
H 1.2035 1.4698 -0.9132
C 0.1950 -0.9584 0.4446
H -0.1396 -1.6480 1.2175
O -1.8168 -1.6920 -1.0175
H -1.8546 1.0812 1.1320
C -2.3338 0.2292 0.6597
O -0.8245 0.5487 -1.4309
H -3.2012 0.5467 0.0857
H 2.4936 1.9494 0.2151

**CS(=O)(=O)CSCC(=O)O, C4H8O4S2**

Rotational constants (GHz): 1.868, 0.580, 0.539

18
CS(=O)(=O)CSCC(=O)O
H -0.1409 1.5023 -0.6668
O -0.5061 -0.0518 -2.9539
H -0.8455 -0.6751 1.3329
S -0.1124 -0.5921 -1.6866
O -0.8725 2.3559 1.4255
H -2.4059 1.9552 3.0646
C 0.6317 0.7402 -0.7623
H 1.6080 -2.0460 -0.9902
H 0.1199 -0.3414 2.7669
C 1.2097 -1.7310 -1.9497
C -0.9873 1.3235 2.0290
H 1.9684 -1.2561 -2.5652
C -0.1949 0.0601 1.8054
S 1.3023 0.2837 0.8377
O -1.0892 -1.2289 -0.8469
H 0.7656 -2.5716 -2.4774
H 1.4482 1.1376 -1.3632
O -1.8991 1.1356 3.0002

**CS(=O)(=O)CSCC(F)F, C4H8F2O2S2**

Rotational constants (GHz): 1.717, 0.570, 0.519

18
CS(=O)(=O)CSCC(F)F
S 1.2652 0.9045 0.5865
C -0.3768 0.8900 1.3051
O -2.6207 -0.3769 1.6062
H 0.4607 -1.9220 0.9454
H 1.5811 2.1957 -1.3930
C 1.1557 0.2414 -2.0899
F 2.4600 -0.1411 -2.0282
O -1.4672 -0.5388 -0.5876
H -0.4532 -1.8757 2.4933
H -0.1167 1.7027 -1.2111
H -1.1103 -2.7646 1.0918
H -0.9576 1.7707 1.0296
F 0.9359 0.6944 -3.3520
C -0.5211 -1.9077 1.4095
H 0.5260 -0.6252 -1.9142
S -1.4116 -0.4932 0.8470
C 0.9162 1.3762 -1.1266
H -0.2655 0.8697 2.3882

**CS(=O)(=O)CSCCF, C4H9FO2S2**

Rotational constants (GHz): 2.096, 0.724, 0.651

18
CS(=O)(=O)CSCCF
H -1.2019 -0.8350 0.7162
H -1.2558 2.4912 2.1376
H 0.2097 -1.7403 1.2942
C -0.3037 1.8243 0.3178
S 0.7348 0.5660 1.0994
H -0.5684 1.4891 -0.6828
C -0.1217 -0.9412 0.6334
H -2.0784 2.9883 0.6345
H 2.1051 -2.0886 -2.1334
O -0.4877 -2.7546 -1.1803
F -2.3724 1.0958 1.2299
H 2.4246 -0.8162 -0.9168
H 0.3325 2.7050 0.2231
O -0.1587 -0.4110 -1.9336
S 0.1680 -1.4875 -1.0417
C 1.9110 -1.7512 -1.1181
C -1.5226 2.1896 1.1261
H 2.1855 -2.5238 -0.4054

**CS(=O)(=O)CSCCN, C4H11NO2S2**

Rotational constants (GHz): 1.904, 0.841, 0.713

20
CS(=O)(=O)CSCCN
O -0.3503 -3.0596 0.2494
S -0.9598 1.0635 0.9163
C -1.1997 -0.6091 0.3059
H -0.2196 0.8408 -3.2517
H -0.5447 -2.0538 2.8489
H 0.6363 -0.7143 2.6663
C 0.0883 1.9512 -1.5610
H -1.3243 -0.6196 -0.7762
S 0.1275 -1.7570 0.6124
N -0.1011 0.6826 -2.2605
H 0.9109 2.5517 -1.9699
H 0.6078 2.6763 0.3886
H 1.2664 1.0822 0.0245
C 0.3664 -1.7199 2.3603
H 0.7175 0.0955 -2.1443
O 1.3195 -1.2436 -0.0088
C 0.3936 1.7214 -0.0925
H 1.1774 -2.4181 2.5533
H -0.8257 2.5376 -1.6571
H -2.0865 -1.0076 0.7962